Calculated vibrations (isolated molecules, harmonic)

CC(=O)CC[C@H](C#N)CF, C7H10FNO:

Frequencies (harmonic, cm-1): 31, 44, 96, 100, 114, 144, 189, 257, 277, 302, 395, 460, 468, 556, 610, 684, 743, 789, 851, 932, 938, 977, 1027, 1043, 1096, 1134, 1151, 1199, 1222, 1245, 1292, 1324, 1370, 1389, 1396, 1415, 1427, 1460, 1475, 1486, 1488, 1518, 1770, 2291, 3035, 3046, 3062, 3066, 3074, 3077, 3115, 3121, 3128, 3166
Zero-point energy: 425 kJ/mol
Entropy at 298.15 K (vibrations below 60 cm^-1 counted as 60): 439.6 J/(mol K)
Rotational constants (GHz): 2.257, 0.735, 0.644

CC(=O)CC[C@H](C#N)CO, C7H11NO2:

Frequencies (harmonic, cm-1): 46, 53, 106, 139, 167, 174, 184, 242, 305, 341, 415, 456, 470, 534, 571, 607, 622, 760, 799, 852, 903, 965, 978, 1030, 1072, 1082, 1115, 1144, 1198, 1208, 1224, 1293, 1316, 1348, 1384, 1397, 1414, 1419, 1451, 1457, 1473, 1486, 1492, 1515, 1765, 2285, 3024, 3030, 3046, 3062, 3069, 3076, 3105, 3116, 3117, 3168, 3736
Zero-point energy: 459 kJ/mol
Entropy at 298.15 K (vibrations below 60 cm^-1 counted as 60): 432.1 J/(mol K)
Rotational constants (GHz): 1.669, 1.012, 0.765

CC(=O)CC[C@H](C#N)c1ccc(Cl)cc1, C12H12ClNO:

Frequencies (harmonic, cm-1): 24, 30, 42, 63, 85, 110, 128, 151, 174, 253, 271, 273, 346, 361, 378, 414, 449, 467, 519, 527, 562, 610, 640, 705, 728, 755, 788, 843, 845, 867, 894, 962, 965, 986, 990, 1008, 1036, 1096, 1107, 1121, 1127, 1186, 1202, 1214, 1229, 1240, 1296, 1318, 1334, 1364, 1378, 1392, 1411, 1444, 1459, 1474, 1481, 1486, 1532, 1623, 1648, 1770, 2289, 3034, 3045, 3058, 3073, 3080, 3116, 3116, 3166, 3177, 3185, 3214, 3215
Zero-point energy: 556 kJ/mol
Entropy at 298.15 K (vibrations below 60 cm^-1 counted as 60): 519.2 J/(mol K)
Rotational constants (GHz): 1.311, 0.221, 0.198

CC(=O)N[C@H](C#N)C[Si](C)(C)C, C8H16N2OSi:

Frequencies (harmonic, cm-1): 19, 43, 58, 63, 80, 99, 143, 152, 156, 174, 180, 185, 209, 223, 236, 269, 301, 392, 410, 426, 503, 564, 608, 626, 632, 681, 684, 706, 709, 724, 777, 813, 866, 872, 882, 928, 975, 1022, 1031, 1060, 1135, 1201, 1237, 1273, 1287, 1291, 1298, 1346, 1360, 1408, 1450, 1457, 1461, 1464, 1471, 1475, 1479, 1482, 1495, 1549, 1748, 2287, 3019, 3025, 3027, 3029, 3059, 3065, 3085, 3106, 3107, 3109, 3112, 3117, 3125, 3140, 3156, 3650
Zero-point energy: 605 kJ/mol
Entropy at 298.15 K (vibrations below 60 cm^-1 counted as 60): 546.3 J/(mol K)
Rotational constants (GHz): 0.899, 0.614, 0.445

CC(=O)N[C@H](C#N)Cc1ccc(C(F)(F)F)cc1, C12H11F3N2O:

Frequencies (harmonic, cm-1): 6, 8, 24, 42, 47, 68, 86, 119, 138, 155, 199, 246, 282, 311, 342, 373, 401, 406, 409, 421, 434, 510, 560, 580, 585, 602, 610, 631, 646, 700, 748, 786, 811, 856, 862, 887, 942, 975, 983, 996, 1012, 1038, 1049, 1061, 1092, 1129, 1151, 1180, 1205, 1209, 1217, 1238, 1268, 1287, 1334, 1347, 1359, 1362, 1386, 1409, 1450, 1478, 1494, 1495, 1541, 1561, 1629, 1670, 1750, 2297, 3059, 3065, 3086, 3125, 3140, 3159, 3175, 3190, 3209, 3214, 3648
Zero-point energy: 566 kJ/mol
Entropy at 298.15 K (vibrations below 60 cm^-1 counted as 60): 565.9 J/(mol K)
Rotational constants (GHz): 0.718, 0.216, 0.188

CC(=O)N[C@H](C#N)Cc1ccc(Cl)cc1, C11H11ClN2O:

Frequencies (harmonic, cm-1): 10, 28, 44, 49, 71, 90, 135, 146, 177, 258, 289, 321, 362, 385, 394, 416, 421, 436, 508, 562, 597, 621, 634, 643, 694, 760, 798, 845, 848, 880, 942, 967, 979, 986, 1010, 1036, 1048, 1061, 1120, 1124, 1150, 1200, 1213, 1236, 1268, 1286, 1312, 1337, 1358, 1384, 1409, 1440, 1477, 1492, 1495, 1533, 1542, 1620, 1648, 1752, 2296, 3058, 3064, 3088, 3122, 3137, 3162, 3172, 3187, 3211, 3214, 3640
Zero-point energy: 528 kJ/mol
Entropy at 298.15 K (vibrations below 60 cm^-1 counted as 60): 519.3 J/(mol K)
Rotational constants (GHz): 0.833, 0.307, 0.255